## Conformers, calculated (isolated molecules, atoms numbered as in the SMILES, hydrogens last, ±0.004 eV)

### C[C@H]([C@H]1CCC[C@@]2(C(C)(C)C)N[C@H](NO)C[C@H]12)[C@H]1CCCN1

conformer: shape | ΔE (eV)
- 1: C1-C2-C3-C4 -63°; C6-C7-C8-C9 70°; N12-C13-N14-O15 74°; C13-N14-O15-H46 -106°; C1-C2-C18-C19 178° | 0.000
- 2: C1-C2-C3-C4 -62°; C6-C7-C8-C9 -48°; N12-C13-N14-O15 -170°; C13-N14-O15-H46 -126°; C1-C2-C18-C19 179° | 0.042
- 3: C1-C2-C3-C4 -62°; C6-C7-C8-C9 70°; N12-C13-N14-O15 49°; C13-N14-O15-H46 -49°; C1-C2-C18-C19 -78°; hydrogen bond O15-H···N12 2.19 Å | 0.079
- 4: C1-C2-C3-C4 -61°; C6-C7-C8-C9 72°; N12-C13-N14-O15 -53°; C13-N14-O15-H46 -123°; C1-C2-C18-C19 -175°; hydrogen bond N12-H···O15 2.28 Å | 0.093

### C[C@H]([C@@H]1CCC[C@]2(C(C)(C)C)N[C@H](NO)C[C@H]12)[C@H]1CCCN1

- 1: C1-C2-C3-C4 68°; C6-C7-C8-C9 71°; N12-C13-N14-O15 -53°; C13-N14-O15-H46 -123°; C1-C2-C18-C19 -72°; hydrogen bond N12-H···O15 2.24 Å | 0.000
- 2: C1-C2-C3-C4 -80°; C6-C7-C8-C9 69°; N12-C13-N14-O15 63°; C13-N14-O15-H46 125°; C1-C2-C18-C19 -80° | 0.027
- 3: C1-C2-C3-C4 170°; C6-C7-C8-C9 70°; N12-C13-N14-O15 63°; C13-N14-O15-H46 124°; C1-C2-C18-C19 -172° | 0.035
- 4: C1-C2-C3-C4 74°; C6-C7-C8-C9 -50°; N12-C13-N14-O15 -53°; C13-N14-O15-H46 -123°; C1-C2-C18-C19 -65°; hydrogen bond N12-H···O15 2.24 Å | 0.074
- 5: C1-C2-C3-C4 52°; C6-C7-C8-C9 -52°; N12-C13-N14-O15 64°; C13-N14-O15-H46 125°; C1-C2-C18-C19 -172°; C2 on C3 equatorial; C8 on C7 axial; N12 on C7 axial; C16 on C17 axial | 0.086

### O=CCNC(=O)CCF

- 1: O1-C2-C3-N4 0°; C2-C3-N4-C5 -173°; C3-N4-C5-O6 -2°; N4-C5-C7-C8 41°; C5-C7-C8-F9 -70° | 0.000
- 2: O1-C2-C3-N4 0°; C2-C3-N4-C5 -179°; C3-N4-C5-O6 -1°; N4-C5-C7-C8 178°; C5-C7-C8-F9 180° | 0.005
- 3: O1-C2-C3-N4 0°; C2-C3-N4-C5 180°; C3-N4-C5-O6 -2°; N4-C5-C7-C8 149°; C5-C7-C8-F9 178° | 0.005
- 4: O1-C2-C3-N4 -166°; C2-C3-N4-C5 -73°; C3-N4-C5-O6 -1°; N4-C5-C7-C8 39°; C5-C7-C8-F9 -69° | 0.066
- 5: O1-C2-C3-N4 -152°; C2-C3-N4-C5 -85°; C3-N4-C5-O6 0°; N4-C5-C7-C8 -46°; C5-C7-C8-F9 70° | 0.068

17
O=CCNC(=O)CCF conformer 1, 0.000 eV
O 0.73 -2.91 0.41
C 1.16 -2.28 1.34
C 1.04 -0.79 1.46
N 0.35 -0.25 0.32
C 0.24 1.09 0.16
O 0.69 1.87 0.98
C -0.45 1.56 -1.10
C -1.68 0.78 -1.50
F -1.32 -0.50 -1.94
H 1.69 -2.78 2.17
H 2.04 -0.36 1.56
H 0.52 -0.56 2.40
H 0.01 -0.90 -0.38
H -0.73 2.60 -0.93
H 0.27 1.53 -1.93
H -2.19 1.27 -2.33
H -2.37 0.65 -0.67

17
O=CCNC(=O)CCF conformer 2, 0.005 eV
O -1.86 0.27 -2.94
C -0.73 -0.12 -3.14
C 0.27 -0.32 -2.05
N -0.31 0.00 -0.78
C 0.41 -0.08 0.36
O 1.58 -0.45 0.36
C -0.32 0.30 1.63
C 0.56 0.13 2.84
F -0.16 0.50 3.97
H -0.38 -0.34 -4.16
H 1.15 0.29 -2.26
H 0.62 -1.36 -2.08
H -1.27 0.31 -0.78
H -0.65 1.34 1.55
H -1.22 -0.31 1.73
H 0.87 -0.91 2.96
H 1.44 0.76 2.78

17
O=CCNC(=O)CCF conformer 3, 0.005 eV
O 1.33 1.54 2.80
C 0.78 2.32 2.06
C 0.17 1.93 0.75
N 0.34 0.53 0.53
C -0.14 -0.06 -0.60
O -0.74 0.57 -1.45
C 0.15 -1.54 -0.73
C -0.95 -2.23 -1.49
F -0.63 -3.57 -1.64
H 0.70 3.39 2.32
H 0.64 2.53 -0.05
H -0.88 2.22 0.75
H 0.83 0.01 1.23
H 1.09 -1.66 -1.28
H 0.28 -2.01 0.25
H -1.07 -1.80 -2.48
H -1.90 -2.17 -0.96

17
O=CCNC(=O)CCF conformer 4, 0.066 eV
O -1.63 2.03 3.04
C -1.34 1.45 2.02
C -0.06 0.66 1.87
N 0.23 0.33 0.50
C -0.49 -0.63 -0.13
O -1.38 -1.24 0.44
C -0.15 -0.88 -1.59
C 1.32 -0.84 -1.93
F 1.81 0.46 -1.83
H -2.00 1.46 1.14
H -0.16 -0.25 2.45
H 0.76 1.24 2.29
H 0.91 0.86 -0.02
H -0.54 -1.87 -1.83
H -0.68 -0.16 -2.20
H 1.92 -1.46 -1.26
H 1.49 -1.16 -2.96

### ClC/C=C\OCc1ccc(Cl)cc1

- 1: Cl1-C2-C3-C4 -100°; C3-C4-O5-C6 159°; C4-O5-C6-C7 -68°; O5-C6-C7-C8 155° | 0.000
- 2: Cl1-C2-C3-C4 -97°; C3-C4-O5-C6 161°; C4-O5-C6-C7 -66°; O5-C6-C7-C8 -30° | 0.002
- 3: Cl1-C2-C3-C4 114°; C3-C4-O5-C6 -171°; C4-O5-C6-C7 -66°; O5-C6-C7-C8 -45° | 0.036
- 4: Cl1-C2-C3-C4 -112°; C3-C4-O5-C6 165°; C4-O5-C6-C7 -180°; O5-C6-C7-C8 59° | 0.060

### COC[N@]1C[C@H]1c1ccc(OC)cc1

- 1: C1-O2-C3-N4 -67°; O2-C3-N4-C5 -89°; C5-C6-C7-C8 46°; C9-C10-O11-C12 180° | 0.000
- 2: C1-O2-C3-N4 -66°; O2-C3-N4-C5 -87°; C5-C6-C7-C8 54°; C9-C10-O11-C12 0° | 0.001
- 3: C1-O2-C3-N4 69°; O2-C3-N4-C5 157°; C5-C6-C7-C8 -66°; C9-C10-O11-C12 -180° | 0.053
- 4: C1-O2-C3-N4 66°; O2-C3-N4-C5 152°; C5-C6-C7-C8 138°; C9-C10-O11-C12 -180° | 0.055
- 5: C1-O2-C3-N4 68°; O2-C3-N4-C5 154°; C5-C6-C7-C8 122°; C9-C10-O11-C12 -179° | 0.055

### COC(=O)c1cnc(C(N)=O)cn1

- 1: C1-O2-C3-O4 0°; O2-C3-C5-C6 -180°; N7-C8-C9-N10 0°; C8-C9-N10-H18 0° | 0.000
- 2: C1-O2-C3-O4 0°; O2-C3-C5-C6 -1°; N7-C8-C9-N10 -1°; C8-C9-N10-H18 1° | 0.054